Computed bond lengths and angles (isolated molecules, atoms numbered as in the SMILES, hydrogens last)

C=C(C#CC)/C=C\C(F)(F)F:

bond: length (Å)
C1=C2: 1.348
C2-C3: 1.429
C3#C4: 1.207
C4-C5: 1.457
C2-C6: 1.466
C6=C7: 1.339
C7-C8: 1.498
C8-F9: 1.337
C8-F10: 1.343
C8-F11: 1.337

angle: value (degrees)
C1-C2-C3: 120.1
C1-C2-C6: 117.9
C3-C2-C6: 121.9
C2-C3-C4: 179.8
C3-C4-C5: 177.4
C2-C6-C7: 132.0
C6-C7-C8: 129.2
C7-C8-F9: 113.4
C7-C8-F10: 109.0
C7-C8-F11: 113.4
F9-C8-F10: 106.6
F9-C8-F11: 107.5
F10-C8-F11: 106.6

C=C(C#CC)/C=C\C(F)F:

bond: length (Å)
C1=C2: 1.347
C2-C3: 1.432
C3#C4: 1.208
C4-C5: 1.458
C2-C6: 1.467
C6=C7: 1.339
C7-C8: 1.489
C8-F9: 1.364
C8-F10: 1.365

angle: value (degrees)
C1-C2-C3: 119.7
C1-C2-C6: 118.9
C3-C2-C6: 121.4
C2-C3-C4: 178.5
C3-C4-C5: 178.7
C2-C6-C7: 130.3
C6-C7-C8: 127.9
C7-C8-F9: 108.4
C7-C8-F10: 110.2
F9-C8-F10: 106.3